## Enthalpies of isomers, calculated (gas phase, 298.15 K, machine-learned potential, ±1.4 kJ/mol)

### C16H18N2O3

{"isomer": "O=C(O[C@H]1NCC[C@@H]1CCO)c1ccc2cnccc2c1", "enthalpy_above_the_lowest_of_these_kj_per_mol": 0.0}
{"isomer": "O=C(O[C@H]1NCC[C@H]1CCO)c1ccc2cnccc2c1", "enthalpy_above_the_lowest_of_these_kj_per_mol": 3.1}

### C16H27N2P

{"isomer": "C[C@H]1[C@@H](CNc2ccncc2)CCCC[C@@H]1P(C)C", "enthalpy_above_the_lowest_of_these_kj_per_mol": 0.0}
{"isomer": "C[C@H]1[C@H](CNc2ccncc2)CCCC[C@H]1P(C)C", "enthalpy_above_the_lowest_of_these_kj_per_mol": 6.1}
{"isomer": "C[C@H]1[C@@H](CNc2ccncc2)CCCC[C@H]1P(C)C", "enthalpy_above_the_lowest_of_these_kj_per_mol": 7.1}
{"isomer": "C[C@H]1[C@H](CNc2ccncc2)CCCC[C@@H]1P(C)C", "enthalpy_above_the_lowest_of_these_kj_per_mol": 11.3}

### C5H9FO2

{"isomer": "O=C(O)CCCCF", "enthalpy_above_the_lowest_of_these_kj_per_mol": 0.0}
{"isomer": "CC(C)OC(=O)CF", "enthalpy_above_the_lowest_of_these_kj_per_mol": 39.9}
{"isomer": "CCCOC(=O)CF", "enthalpy_above_the_lowest_of_these_kj_per_mol": 56.9}
{"isomer": "OC(O)(F)CC1CC1", "enthalpy_above_the_lowest_of_these_kj_per_mol": 76.6}
{"isomer": "CO[C@H]1C[C@H](F)CO1", "enthalpy_above_the_lowest_of_these_kj_per_mol": 119.7}
{"isomer": "OCC[C@H](O)/C=C/F", "enthalpy_above_the_lowest_of_these_kj_per_mol": 150.0}
{"isomer": "CO[C@H](O)/C=C/CF", "enthalpy_above_the_lowest_of_these_kj_per_mol": 168.9}
{"isomer": "C=CCOCOCF", "enthalpy_above_the_lowest_of_these_kj_per_mol": 194.3}

### C10H17NO2

{"isomer": "CC(C)[C@H]1CCC(=O)[C@@H](C(N)=O)C1", "enthalpy_above_the_lowest_of_these_kj_per_mol": 0.0}
{"isomer": "CC(C)[C@H]1CCC(=O)[C@H](C(N)=O)C1", "enthalpy_above_the_lowest_of_these_kj_per_mol": 0.5}

### C7H16O2S

{"isomer": "CCCC(C)(C)S(C)(=O)=O", "enthalpy_above_the_lowest_of_these_kj_per_mol": 0.0}
{"isomer": "CCCC[C@H](C)S(C)(=O)=O", "enthalpy_above_the_lowest_of_these_kj_per_mol": 7.6}
{"isomer": "CCC(C)(C)CS(C)(=O)=O", "enthalpy_above_the_lowest_of_these_kj_per_mol": 7.9}
{"isomer": "CC[C@H](C)CCS(C)(=O)=O", "enthalpy_above_the_lowest_of_these_kj_per_mol": 11.2}

### C6H9FOS

{"isomer": "O=C1CC[C@H](S)C[C@H]1F", "enthalpy_above_the_lowest_of_these_kj_per_mol": 0.0}
{"isomer": "C[S@](=O)C1=CCC[C@@H]1F", "enthalpy_above_the_lowest_of_these_kj_per_mol": 121.5}
{"isomer": "C=C[C@H](F)OC/C=C/S", "enthalpy_above_the_lowest_of_these_kj_per_mol": 151.2}
{"isomer": "CC#C[C@H](F)C[S@@](C)=O", "enthalpy_above_the_lowest_of_these_kj_per_mol": 240.7}
{"isomer": "C#CC[C@H](F)C[S@](C)=O", "enthalpy_above_the_lowest_of_these_kj_per_mol": 241.9}